Geometry, computed (isolated molecules, Å, at the energy minimum)

**C=C[C@@H](Cl)OC/C=C\C(C)(C)C, C10H17ClO**

29
C10H17ClO
C 0.8828 -1.2025 -0.9231
H -2.3503 -2.1958 1.7251
O 1.4550 -0.5047 -2.0355
H 0.6801 1.2716 -1.3514
H 2.3245 -0.2838 0.4149
H 2.0057 0.9781 -4.1272
C 0.5136 -0.2755 1.4325
H 1.8380 3.2394 -2.0472
C -1.8197 0.3199 0.7285
H -0.6999 -0.7473 3.8102
H -0.6892 -2.6425 2.1291
Cl -0.7766 0.5124 -3.0318
H -0.1947 -1.2704 -1.0606
H 1.0252 0.1983 2.2650
C -1.2893 -0.1564 3.1077
C 1.2736 -0.5493 0.3669
H -1.0760 0.8981 3.2871
C 2.1264 2.7367 -2.9606
H -1.6004 1.3785 0.8729
C 0.8838 0.7228 -2.2713
C -0.9634 -0.5402 1.6630
H 1.3023 -2.2054 -0.9862
H -1.1456 -2.3533 0.4508
H -1.6519 0.0836 -0.3209
C 1.7299 1.4936 -3.2169
C -1.3025 -2.0220 1.4755
H 2.7415 3.2842 -3.6586
H -2.8780 0.1614 0.9431
H -2.3447 -0.3296 3.3190

Rotational constants (GHz): 1.337, 0.404, 0.384

**C=C[C@@H](Cl)OC/C=C\C1CC1, C9H13ClO**

24
C9H13ClO
C 0.0958 0.2977 1.8021
H 1.0537 2.6656 -1.1922
H -1.7791 -0.4463 1.0374
H -1.4565 1.0864 -0.3559
C 0.1965 1.3932 1.0396
C 0.7596 -3.0674 -0.6312
C 1.9551 -3.0045 -1.2100
H -1.3140 -1.0867 2.6162
H 0.8270 0.1430 2.5856
H 1.0001 2.0914 1.2573
H 0.5644 -0.9333 -0.4176
H 2.4875 -3.8995 -1.4946
C -0.0061 2.4711 -1.2652
H -0.3599 2.2176 -2.2523
O -0.3885 -1.9736 1.0786
H -0.4752 3.9361 0.3300
C -0.9187 3.2298 -0.3558
C -0.9368 -0.7720 1.6468
H 2.4279 -2.0539 -1.4172
Cl -1.4597 -1.6993 -1.3333
C 0.0089 -1.8515 -0.2290
H -1.8963 3.5007 -0.7229
C -0.6582 1.7652 -0.0974
H 0.2725 -4.0099 -0.4190

Rotational constants (GHz): 1.316, 0.555, 0.513

**C=C[C@@H](Cl)OC/C=C/C=O, C7H9ClO2**

19
C7H9ClO2
C -0.9498 -1.7397 0.5804
O 1.4970 -4.0379 1.7159
O -0.0518 0.2576 -0.3324
H -1.8155 -2.3449 0.8305
H 2.2791 3.8806 -0.5397
H -1.8589 0.1804 0.6626
H -1.8446 -0.5582 -0.9419
H -0.9496 2.1038 -0.2673
H -0.5151 -4.0807 1.6333
C -0.2296 1.5238 -0.8461
C 0.2737 -2.2151 0.8273
H 0.5247 3.9724 0.0320
C 1.0909 2.1951 -0.9450
C -1.2558 -0.4194 -0.0302
Cl -0.9678 1.4392 -2.5169
H 1.8662 1.6252 -1.4392
C 0.4295 -3.5411 1.4353
C 1.3101 3.4122 -0.4569
H 1.1674 -1.6532 0.5982

Rotational constants (GHz): 2.068, 0.441, 0.390

**C=C[C@@H](Cl)OC/C=C\CC(C)=O, C9H13ClO2**

25
C9H13ClO2
H 1.0589 -1.4785 -0.2828
Cl -2.3172 1.1742 2.4694
H -2.3422 -0.9046 -0.9402
H 2.9271 0.5216 1.1369
C 2.0298 -0.0737 1.0288
C -1.3237 0.7496 0.9841
H -0.0627 -0.8181 -2.5149
H 0.0793 -2.0220 1.9010
C -2.1534 1.0586 -0.2135
C 1.7644 -0.6473 -0.3255
H 2.6857 -1.0402 -0.7650
H -0.4619 1.4112 1.0624
C -2.5790 0.1403 -1.0762
H 1.4937 0.2737 3.0124
H -0.6077 -0.8306 3.0074
C 0.7929 -0.1548 -2.6475
H 0.5160 0.6658 -3.3013
H 1.5970 -0.7404 -3.0929
O 1.0948 1.5466 -1.0084
H -3.1784 0.4230 -1.9285
O -0.9601 -0.5760 0.9945
H -2.3956 2.1047 -0.3389
C -0.0837 -0.9571 2.0605
C 1.2192 -0.2035 2.0806
C 1.2067 0.3777 -1.3023

Rotational constants (GHz): 1.086, 0.629, 0.476

**C=C[C@@H](Cl)OC/C=C/F, C6H8ClFO**

17
C6H8ClFO
C -1.0375 2.0374 -0.1622
H -2.7190 0.9276 -0.7595
H -2.8186 2.7641 -0.9934
C -0.2018 0.8941 0.2980
F 3.3355 -1.7481 -0.8760
H -0.5731 3.0087 -0.0615
Cl 0.2629 1.2068 2.0494
H 2.5932 -1.3910 0.9676
H -0.8073 -2.2788 0.3669
O -0.8769 -0.2923 0.1728
C 2.2937 -1.5757 -0.0546
C -0.0991 -1.4594 0.4561
C -2.2599 1.8999 -0.6671
H 0.2556 -1.4139 1.4871
C 1.0428 -1.6364 -0.4876
H 0.8422 -1.8126 -1.5360
H 0.7674 0.8695 -0.2000

Rotational constants (GHz): 2.037, 0.715, 0.629

**C=C[C@@H](Cl)OC/C=C\F, C6H8ClFO**

17
C6H8ClFO
C 1.1018 -1.0181 -1.6900
H 1.6036 -0.4953 -2.4933
H -2.3468 0.8942 0.3240
H -0.5574 2.6596 -0.1010
H -2.3544 0.0648 2.6210
H 0.2305 -2.7987 -0.9838
C -1.4601 1.0231 0.9284
C 0.7286 -2.2896 -1.7982
C -0.2753 1.6962 0.3149
F -0.4619 0.6447 3.0032
H 0.9160 -2.8540 -2.6991
O 0.2237 0.9535 -0.8016
C 0.8570 -0.2218 -0.4605
C -1.5050 0.5515 2.1666
H 0.3110 -0.7861 0.2953
Cl 2.4692 0.1314 0.3292
H 0.5194 1.8446 1.0450

Rotational constants (GHz): 1.850, 0.821, 0.728